# Computed enthalpies of isomers (isolated molecules, 298.15 K, ±1 kJ/mol)

## C9H14N6O5S

isomer: ΔH relative to the lowest isomer listed (kJ/mol)
CO[C@]1(S(C)(=O)=O)[C@H](C(=O)Nc2nnno2)NC[C@@H]2N[C@@H]21: 0
CO[C@]1(S(C)(=O)=O)[C@@H](C(=O)Nc2nnno2)NC[C@H]2N[C@H]21: 9
CO[C@]1(S(C)(=O)=O)[C@H](C(=O)Nc2nnno2)NC[C@@H]2N[C@H]21: 155
CO[C@]1(S(C)(=O)=O)[C@@H](C(=O)Nc2nnno2)NC[C@@H]2N[C@H]21: 156

## C8H10N2O3S2

O=C(c1cocn1)[C@H](NO)[C@@H]1CCSS1: 0
O=C(c1cocn1)[C@H](NO)[C@H]1CCSS1: 5

## C7H15NO2

CO[C@H]1C[C@H](N(C)C)CO1: 0
CO[C@H]1C[C@@H](N(C)C)CO1: 2